## Enthalpies of homolysis, calculated (gas phase, 298.15 K, ±0.03 eV)

### CC(=O)OCNS(=O)(=O)c1cccc(N)c1

bond: radicals formed, enthalpy of homolysis (eV)
- N-S: CC(=O)OC[NH] + Nc1cccc([S](=O)=O)c1, 3.380
- C-S: CC(=O)OCN[S](=O)=O + Nc1c[c]ccc1, 3.792
- C-O: CC([O])=O + [CH2]NS(=O)(=O)c1cccc(N)c1, 3.890
- N-H: CC(=O)OCNS(=O)(=O)c1cccc([NH])c1 + [H] (hydrogen atom), 4.042
- C-N: [CH2]OC(C)=O + [NH]S(=O)(=O)c1cccc(N)c1, 4.102
- C-C: [CH3] (methyl radical) + Nc1cccc(S(=O)(=O)NCO[C]=O)c1, 4.180
- C-H: [CH2]C(=O)OCNS(=O)(=O)c1cccc(N)c1 + [H] (hydrogen atom), 4.293
- C-H: CC(=O)O[CH]NS(=O)(=O)c1cccc(N)c1 + [H] (hydrogen atom), 4.343
- C-O: C[C]=O (acetyl radical) + Nc1cccc(S(=O)(=O)NC[O])c1, 4.440
- C-N: CC(=O)OCNS(=O)(=O)c1c[c]ccc1 + [NH2] (amino radical), 4.563
- N-H: CC(=O)OC[N]S(=O)(=O)c1cccc(N)c1 + [H] (hydrogen atom), 4.656
- C-H: CC(=O)OCNS(=O)(=O)c1c[c]cc(N)c1 + [H] (hydrogen atom), 4.888
- C-H: CC(=O)OCNS(=O)(=O)c1cc[c]c(N)c1 + [H] (hydrogen atom), 4.908
- C-H: CC(=O)OCNS(=O)(=O)c1[c]c(N)ccc1 + [H] (hydrogen atom), 4.977
- C-H: CC(=O)OCNS(=O)(=O)c1[c]ccc(N)c1 + [H] (hydrogen atom), 5.039

### CC(=O)OCNS(=O)(=O)c1cccc(O)c1

- N-S: CC(=O)OC[NH] + O=[S](=O)c1cccc(O)c1, 3.401
- C-S: CC(=O)OCN[S](=O)=O + Oc1c[c]ccc1, 3.785
- C-O: CC([O])=O + [CH2]NS(=O)(=O)c1cccc(O)c1, 3.908
- O-H: CC(=O)OCNS(=O)(=O)c1cccc([O])c1 + [H] (hydrogen atom), 3.911
- C-C: [CH3] (methyl radical) + O=[C]OCNS(=O)(=O)c1cccc(O)c1, 4.195
- C-N: [CH2]OC(C)=O + [NH]S(=O)(=O)c1cccc(O)c1, 4.219
- C-H: [CH2]C(=O)OCNS(=O)(=O)c1cccc(O)c1 + [H] (hydrogen atom), 4.292
- C-H: CC(=O)O[CH]NS(=O)(=O)c1cccc(O)c1 + [H] (hydrogen atom), 4.415
- C-O: C[C]=O (acetyl radical) + [O]CNS(=O)(=O)c1cccc(O)c1, 4.456
- N-H: CC(=O)OC[N]S(=O)(=O)c1cccc(O)c1 + [H] (hydrogen atom), 4.666
- C-O: CC(=O)OCNS(=O)(=O)c1c[c]ccc1 + [OH] (hydroxyl radical), 4.867
- C-H: CC(=O)OCNS(=O)(=O)c1c[c]cc(O)c1 + [H] (hydrogen atom), 4.914
- C-H: CC(=O)OCNS(=O)(=O)c1cc[c]c(O)c1 + [H] (hydrogen atom), 4.997
- C-H: CC(=O)OCNS(=O)(=O)c1[c]ccc(O)c1 + [H] (hydrogen atom), 5.006
- C-H: CC(=O)OCNS(=O)(=O)c1[c]c(O)ccc1 + [H] (hydrogen atom), 5.017

### CC(=O)OCNS(=O)(=O)c1cccc(S)c1

- N-S: CC(=O)OC[NH] + O=[S](=O)c1cccc(S)c1, 3.413
- S-H: CC(=O)OCNS(=O)(=O)c1cccc([S])c1 + [H] (hydrogen atom), 3.555
- C-S: CC(=O)OCN[S](=O)=O + Sc1c[c]ccc1, 3.775
- C-S: CC(=O)OCNS(=O)(=O)c1c[c]ccc1 + [SH] (sulfanyl radical), 3.828
- C-O: CC([O])=O + [CH2]NS(=O)(=O)c1cccc(S)c1, 3.909
- C-C: [CH3] (methyl radical) + O=[C]OCNS(=O)(=O)c1cccc(S)c1, 4.201
- C-N: [CH2]OC(C)=O + [NH]S(=O)(=O)c1cccc(S)c1, 4.230
- C-H: CC(=O)O[CH]NS(=O)(=O)c1cccc(S)c1 + [H] (hydrogen atom), 4.353
- C-H: [CH2]C(=O)OCNS(=O)(=O)c1cccc(S)c1 + [H] (hydrogen atom), 4.361
- C-O: C[C]=O (acetyl radical) + [O]CNS(=O)(=O)c1cccc(S)c1, 4.461
- N-H: CC(=O)OC[N]S(=O)(=O)c1cccc(S)c1 + [H] (hydrogen atom), 4.680
- C-H: CC(=O)OCNS(=O)(=O)c1c[c]cc(S)c1 + [H] (hydrogen atom), 4.915
- C-H: CC(=O)OCNS(=O)(=O)c1cc[c]c(S)c1 + [H] (hydrogen atom), 4.931
- C-H: CC(=O)OCNS(=O)(=O)c1[c]c(S)ccc1 + [H] (hydrogen atom), 4.985
- C-H: CC(=O)OCNS(=O)(=O)c1[c]ccc(S)c1 + [H] (hydrogen atom), 4.994

### CC(=O)OCNS(=O)(=O)c1ccccc1

- N-S: CC(=O)OC[NH] + O=[S](=O)c1ccccc1, 3.388
- C-S: CC(=O)OCN[S](=O)=O + [c]1ccccc1 (phenyl radical), 3.771
- C-O: CC([O])=O + [CH2]NS(=O)(=O)c1ccccc1, 3.894
- C-N: [CH2]OC(C)=O + [NH]S(=O)(=O)c1ccccc1, 4.104
- C-C: [CH3] (methyl radical) + O=[C]OCNS(=O)(=O)c1ccccc1, 4.184
- C-H: [CH2]C(=O)OCNS(=O)(=O)c1ccccc1 + [H] (hydrogen atom), 4.293
- C-H: CC(=O)O[CH]NS(=O)(=O)c1ccccc1 + [H] (hydrogen atom), 4.373
- C-O: C[C]=O (acetyl radical) + [O]CNS(=O)(=O)c1ccccc1, 4.444
- N-H: CC(=O)OC[N]S(=O)(=O)c1ccccc1 + [H] (hydrogen atom), 4.660
- C-H: CC(=O)OCNS(=O)(=O)c1cc[c]cc1 + [H] (hydrogen atom), 4.904
- C-H: CC(=O)OCNS(=O)(=O)c1c[c]ccc1 + [H] (hydrogen atom), 4.909
- C-H: CC(=O)OCNS(=O)(=O)c1[c]cccc1 + [H] (hydrogen atom), 4.992